Bond strengths (calculated, gas phase, 298.15 K, some bonds left out, from a machine-learned potential, ±0.5 kcal/mol)

COC(O)(CNC(C)=O)C(=O)O:

bond: radicals formed; bond dissociation enthalpy (kcal/mol)
O-H: COC(O)(CNC(C)=O)C([O])=O + [H]; 114.8
N-H: COC(O)(C[N]C(C)=O)C(=O)O + [H]; 113.0
C-O: COC(O)([C]=O)CNC(C)=O + [OH]; 110.0
O-H: COC([O])(CNC(C)=O)C(=O)O + [H]; 109.2
C-N: [CH2]C(O)(OC)C(=O)O + CC([NH])=O; 101.9
C-H: [CH2]C(=O)NCC(O)(OC)C(=O)O + [H]; 98.9
C-H: [CH2]OC(O)(CNC(C)=O)C(=O)O + [H]; 98.7
C-N: COC(O)(C[NH])C(=O)O + C[C]=O; 97.8
C-H: COC(O)([CH]NC(C)=O)C(=O)O + [H]; 96.9
C-O: CO[C](CNC(C)=O)C(=O)O + [OH]; 93.8
C-C: COC(O)(CN[C]=O)C(=O)O + [CH3]; 92.0
C-C: CO[C](O)CNC(C)=O + O=[C]O; 87.5
C-O: [CH3] + CC(=O)NCC([O])(O)C(=O)O; 84.0
C-O: C[O] + CC(=O)NC[C](O)C(=O)O; 77.9
C-C: CO[C](O)C(=O)O + [CH2]NC(C)=O; 76.7

COC(O)(CNC(C)=O)C(F)F:

C-F: COC(O)([CH]F)CNC(C)=O + [F]; 122.3
N-H: COC(O)(C[N]C(C)=O)C(F)F + [H]; 110.8
O-H: COC([O])(CNC(C)=O)C(F)F + [H]; 109.4
C-H: COC(O)(CNC(C)=O)[C](F)F + [H]; 101.7
C-O: CO[C](CNC(C)=O)C(F)F + [OH]; 101.1
C-N: [CH2]C(O)(OC)C(F)F + CC([NH])=O; 99.7
C-H: [CH2]C(=O)NCC(O)(OC)C(F)F + [H]; 99.1
C-N: COC(O)(C[NH])C(F)F + C[C]=O; 98.6
C-H: [CH2]OC(O)(CNC(C)=O)C(F)F + [H]; 96.7
C-H: COC(O)([CH]NC(C)=O)C(F)F + [H]; 94.5
C-C: COC(O)(CN[C]=O)C(F)F + [CH3]; 91.4
C-C: CO[C](O)CNC(C)=O + F[CH]F; 89.2
C-O: C[O] + CC(=O)NC[C](O)C(F)F; 85.7
C-O: [CH3] + CC(=O)NCC([O])(O)C(F)F; 85.4
C-C: CO[C](O)C(F)F + [CH2]NC(C)=O; 84.7

COC(O)(CO)CS:

O-H: COC([O])(CO)CS + [H]; 107.4
O-H: COC(O)(C[O])CS + [H]; 106.9
C-H: [CH2]OC(O)(CO)CS + [H]; 99.3
C-O: CO[C](CO)CS + [OH]; 99.1
C-O: [CH2]C(O)(CS)OC + [OH]; 95.9
C-H: COC(O)([CH]O)CS + [H]; 94.8
C-H: COC(O)([CH]S)CO + [H]; 93.3
C-O: C[O] + OC[C](O)CS; 89.5
S-H: COC(O)(CO)C[S] + [H]; 88.2
C-C: CO[C](O)CS + [CH2]O; 86.1
C-C: CO[C](O)CO + [CH2]S; 84.5
C-O: [CH3] + [O]C(O)(CO)CS; 84.4
C-S: [CH2]C(O)(CO)OC + [SH]; 76.0

COC(O)(CO)Cc1ccco1:

C-H: COC(O)(CO)Cc1[c]cco1 + [H]; 120.7
C-H: COC(O)(CO)Cc1cc[c]o1 + [H]; 120.1
C-H: COC(O)(CO)Cc1c[c]co1 + [H]; 119.9
C-C: [CH2]C(O)(CO)OC + [c]1ccco1; 112.8
O-H: COC(O)(C[O])Cc1ccco1 + [H]; 107.5
O-H: COC([O])(CO)Cc1ccco1 + [H]; 106.6
C-O: CO[C](CO)Cc1ccco1 + [OH]; 100.9
C-H: [CH2]OC(O)(CO)Cc1ccco1 + [H]; 98.2
C-O: [CH2]C(O)(Cc1ccco1)OC + [OH]; 97.5
C-H: COC(O)([CH]O)Cc1ccco1 + [H]; 96.2
C-O: C[O] + OC[C](O)Cc1ccco1; 90.7
C-H: COC(O)([CH]c1ccco1)CO + [H]; 88.5
C-C: CO[C](O)Cc1ccco1 + [CH2]O; 88.4
C-O: [CH3] + [O]C(O)(CO)Cc1ccco1; 84.6
C-C: CO[C](O)CO + [CH2]c1ccco1; 75.0

COC(O)(CO)P(C)C:

O-H: COC(O)(C[O])P(C)C + [H]; 106.6
C-H: [CH2]P(C)C(O)(CO)OC + [H]; 98.9
C-H: [CH2]OC(O)(CO)P(C)C + [H]; 96.3
C-O: CO[C](CO)P(C)C + [OH]; 94.5
C-O: [CH2]C(O)(OC)P(C)C + [OH]; 93.9
C-H: COC(O)([CH]O)P(C)C + [H]; 93.1
C-O: C[O] + CP(C)[C](O)CO; 83.5
C-C: CO[C](O)P(C)C + [CH2]O; 81.3
C-P: COC(O)(CO)[P]C + [CH3]; 73.3
C-P: CO[C](O)CO + C[P]C; 66.7

COC(O)(COC(C)=O)C1CCC1:

O-H: COC([O])(COC(C)=O)C1CCC1 + [H]; 105.9
C-H: COC(O)(COC(C)=O)C1[CH]CC1 + [H]; 101.1
C-H: COC(O)([CH]OC(C)=O)C1CCC1 + [H]; 100.5
C-H: COC(O)(COC(C)=O)C1C[CH]C1 + [H]; 100.3
C-O: CO[C](COC(C)=O)C1CCC1 + [OH]; 99.5
C-H: [CH2]C(=O)OCC(O)(OC)C1CCC1 + [H]; 98.7
C-O: COC(O)(C[O])C1CCC1 + C[C]=O; 98.0
C-H: COC(O)(COC(C)=O)[C]1CCC1 + [H]; 98.0
C-H: [CH2]OC(O)(COC(C)=O)C1CCC1 + [H]; 96.3
C-C: COC(O)(CO[C]=O)C1CCC1 + [CH3]; 95.7
C-O: [CH2]C(O)(OC)C1CCC1 + CC([O])=O; 90.0
C-C: CO[C](O)C1CCC1 + [CH2]OC(C)=O; 88.4
C-C: CO[C](O)COC(C)=O + [CH]1CCC1; 86.2
C-O: C[O] + CC(=O)OC[C](O)C1CCC1; 84.3
C-O: [CH3] + CC(=O)OCC([O])(O)C1CCC1; 83.3

COC(O)(COC(F)(F)F)[Si](C)(C)C:

C-F: COC(O)(CO[C](F)F)[Si](C)(C)C + [F]; 128.3
C-O: COC(O)(C[O])[Si](C)(C)C + F[C](F)F; 102.4
C-H: [CH2][Si](C)(C)C(O)(COC(F)(F)F)OC + [H]; 101.7
C-H: COC(O)([CH]OC(F)(F)F)[Si](C)(C)C + [H]; 98.4
C-O: [CH2]C(O)(OC)[Si](C)(C)C + [O]C(F)(F)F; 97.4
C-H: [CH2]OC(O)(COC(F)(F)F)[Si](C)(C)C + [H]; 96.5
C-Si: COC(O)(COC(F)(F)F)[Si](C)C + [CH3]; 94.1
O-H: COC([O])(COC(F)(F)F)[Si](C)(C)C + [H]; 92.4
C-O: CO[C](COC(F)(F)F)[Si](C)(C)C + [OH]; 91.2
C-C: CO[C](O)[Si](C)(C)C + [CH2]OC(F)(F)F; 83.6
C-Si: CO[C](O)COC(F)(F)F + C[Si](C)C; 81.3
C-O: C[O] + C[Si](C)(C)[C](O)COC(F)(F)F; 80.9
C-O: [CH3] + C[Si](C)(C)C([O])(O)COC(F)(F)F; 68.8

COC(O)(CS(C)(=O)=O)OC:

O-H: COC([O])(CS(C)(=O)=O)OC + [H]; 116.9
C-H: [CH2]S(=O)(=O)CC(O)(OC)OC + [H]; 104.7
C-H: COC(O)([CH]S(C)(=O)=O)OC + [H]; 103.7
C-O: CO[C](CS(C)(=O)=O)OC + [OH]; 103.5
C-H: [CH2]OC(O)(CS(C)(=O)=O)OC + [H]; 96.9
C-C: CO[C](O)OC + [CH2]S(C)(=O)=O; 94.4
C-O: C[O] + CO[C](O)CS(C)(=O)=O; 91.2
C-O: [CH3] + COC([O])(O)CS(C)(=O)=O; 88.3
C-S: [CH2]C(O)(OC)OC + C[S](=O)=O; 75.9
C-S: COC(O)(C[S](=O)=O)OC + [CH3]; 74.0